# Computed bond dissociation enthalpy by substituent (gas phase, 298.15 K, ±0.5 kcal/mol)

substituent     molecule                   product                        bond dissociation enthalpy (kcal/mol)
formyl          CSCNC(=O)C(N)C=O           CSCN[C]=O + N[CH]C=O           66.2
vinyl           C=CC(N)C(=O)NCSC           C=C[CH]N + CSCN[C]=O           67.9
ethynyl         C#CC(N)C(=O)NCSC           C#C[CH]N + CSCN[C]=O           69.6
nitro           CSCNC(=O)C(N)[N+](=O)[O-]  CSCN[C]=O + N[CH][N+](=O)[O-]  70.6
phenyl          CSCNC(=O)C(N)c1ccccc1      CSCN[C]=O + N[CH]c1ccccc1      70.7
carbamoyl       CSCNC(=O)C(N)C(N)=O        CSCN[C]=O + N[CH]C(N)=O        76.5
mercapto        CSCNC(=O)C(N)S             CSCN[C]=O + N[CH]S             79.4
methylthio      CSCNC(=O)C(N)SC            CSCN[C]=O + CS[CH]N            80.1
methylsulfonyl  CSCNC(=O)C(N)S(C)(=O)=O    CSCN[C]=O + CS(=O)(=O)[CH]N    80.3
fluoromethyl    CSCNC(=O)C(N)CF            CSCN[C]=O + N[CH]CF            81.8
tert-butyl      CSCNC(=O)C(N)C(C)(C)C      CSCN[C]=O + CC(C)(C)[CH]N      82.2
aminomethyl     CSCNC(=O)C(N)CN            CSCN[C]=O + N[CH]CN            83.0
methyl          CSCNC(=O)C(C)N             CSCN[C]=O + C[CH]N             83.1
chloro          CSCNC(=O)C(N)Cl            CSCN[C]=O + N[CH]Cl            83.7
dimethylamino   CSCNC(=O)C(N)N(C)C         CSCN[C]=O + CN(C)[CH]N         83.7
methoxy         COC(N)C(=O)NCSC            CO[CH]N + CSCN[C]=O            84.0
benzyl          CSCNC(=O)C(N)Cc1ccccc1     CSCN[C]=O + N[CH]Cc1ccccc1     84.7
hydroxymethyl   CSCNC(=O)C(N)CO            CSCN[C]=O + N[CH]CO            84.9
acetoxy         CSCNC(=O)C(N)OC(C)=O       CSCN[C]=O + CC(=O)O[CH]N       85.6
bromo           CSCNC(=O)C(N)Br            CSCN[C]=O + N[CH]Br            85.7

substituent      molecule                      product                              bond dissociation enthalpy (kcal/mol)
cyclopropyl      NCC(=O)Nc1cccc(C2CC2)c1       [CH2]N + O=[C]Nc1cccc(C2CC2)c1       82.2
dimethylamino    CN(C)c1cccc(NC(=O)CN)c1       CN(C)c1cccc(N[C]=O)c1 + [CH2]N       82.5
aminomethyl      NCC(=O)Nc1cccc(CN)c1          [CH2]N + NCc1cccc(N[C]=O)c1          82.5
methyl           Cc1cccc(NC(=O)CN)c1           Cc1cccc(N[C]=O)c1 + [CH2]N           82.7
isopropyl        CC(C)c1cccc(NC(=O)CN)c1       CC(C)c1cccc(N[C]=O)c1 + [CH2]N       82.7
benzyl           NCC(=O)Nc1cccc(Cc2ccccc2)c1   [CH2]N + O=[C]Nc1cccc(Cc2ccccc2)c1   82.8
phenyl           NCC(=O)Nc1cccc(-c2ccccc2)c1   [CH2]N + O=[C]Nc1cccc(-c2ccccc2)c1   83.0
methoxy          COc1cccc(NC(=O)CN)c1          COc1cccc(N[C]=O)c1 + [CH2]N          83.0
vinyl            C=Cc1cccc(NC(=O)CN)c1         C=Cc1cccc(N[C]=O)c1 + [CH2]N         83.0
acetamido        CC(=O)Nc1cccc(NC(=O)CN)c1     CC(=O)Nc1cccc(N[C]=O)c1 + [CH2]N     83.0
hydroxy          NCC(=O)Nc1cccc(O)c1           [CH2]N + O=[C]Nc1cccc(O)c1           83.2
acetoxy          CC(=O)Oc1cccc(NC(=O)CN)c1     CC(=O)Oc1cccc(N[C]=O)c1 + [CH2]N     83.2
methoxycarbonyl  COC(=O)c1cccc(NC(=O)CN)c1     COC(=O)c1cccc(N[C]=O)c1 + [CH2]N     83.3
mercapto         NCC(=O)Nc1cccc(S)c1           [CH2]N + O=[C]Nc1cccc(S)c1           83.3
acetyl           CC(=O)c1cccc(NC(=O)CN)c1      CC(=O)c1cccc(N[C]=O)c1 + [CH2]N      83.3
chloro           NCC(=O)Nc1cccc(Cl)c1          [CH2]N + O=[C]Nc1cccc(Cl)c1          83.5
fluoro           NCC(=O)Nc1cccc(F)c1           [CH2]N + O=[C]Nc1cccc(F)c1           83.5
carboxy          NCC(=O)Nc1cccc(C(=O)O)c1      [CH2]N + O=[C]Nc1cccc(C(=O)O)c1      83.5
bromo            NCC(=O)Nc1cccc(Br)c1          [CH2]N + O=[C]Nc1cccc(Br)c1          83.5
methylsulfonyl   CS(=O)(=O)c1cccc(NC(=O)CN)c1  CS(=O)(=O)c1cccc(N[C]=O)c1 + [CH2]N  84.0

substituent     molecule           product                    bond dissociation enthalpy (kcal/mol)
4-fluorophenyl  NC(S)Cc1ccc(F)cc1  N[C](S)Cc1ccc(F)cc1 + [H]  88.6
carboxy         NC(S)CC(=O)O       N[C](S)CC(=O)O + [H]       88.7
2-thienyl       NC(S)Cc1cccs1      N[C](S)Cc1cccs1 + [H]      89.2
H               CC(N)S             C[C](N)S + [H]             89.4
benzyl          NC(S)CCc1ccccc1    N[C](S)CCc1ccccc1 + [H]    89.6
ethynyl         C#CCC(N)S          C#CC[C](N)S + [H]          90.0